**Computed enthalpies of homolysis (isolated molecules, 298.15 K, from a machine-learned potential, ±1.9 kJ/mol)**

**OCSCO**

bond	radicals formed	enthalpy of homolysis (kJ/mol)
O-H	[O]CSCO + [H]	434.5
C-H	O[CH]SCO + [H]	381.4
C-O	[OH] + [CH2]SCO	374.7
C-S	[CH2]O + OC[S]	306.4

**OCSCS**

bond	radicals formed	enthalpy of homolysis (kJ/mol)
O-H	[O]CSCS + [H]	434.6
C-H	O[CH]SCS + [H]	387.0
C-H	OCS[CH]S + [H]	373.6
C-O	[OH] + [CH2]SCS	368.1
S-H	OCSC[S] + [H]	357.1
C-S	[CH2]O + [S]CS	300.5
C-S	[CH2]SCO + [SH]	281.0
C-S	OC[S] + [CH2]S	280.8

**OCSCc1ccccc1**

bond	radicals formed	enthalpy of homolysis (kJ/mol)
C-H	OCSCc1[c]cccc1 + [H]	474.2
C-H	OCSCc1cc[c]cc1 + [H]	472.3
C-H	OCSCc1c[c]ccc1 + [H]	471.2
O-H	[O]CSCc1ccccc1 + [H]	437.6
C-C	[CH2]SCO + [c]1ccccc1	408.1
C-H	O[CH]SCc1ccccc1 + [H]	386.8
C-O	[OH] + [CH2]SCc1ccccc1	373.5
C-H	OCS[CH]c1ccccc1 + [H]	356.6
C-S	[CH2]O + [S]Cc1ccccc1	310.7
C-S	OC[S] + [CH2]c1ccccc1	265.9

**SCSCBr**

bond	radicals formed	enthalpy of homolysis (kJ/mol)
C-H	SCS[CH]Br + [H]	393.1
C-H	S[CH]SCBr + [H]	385.0
S-H	[S]CSCBr + [H]	366.4
C-S	[S]CS + [CH2]Br	309.3
C-S	[CH2]S + [S]CBr	291.8
C-S	[SH] + [CH2]SCBr	288.0
C-Br	[CH2]SCS + [Br]	267.1

**SCSCc1ccccc1**

bond	radicals formed	enthalpy of homolysis (kJ/mol)
C-H	SCSCc1[c]cccc1 + [H]	473.3
C-H	SCSCc1cc[c]cc1 + [H]	472.5
C-H	SCSCc1c[c]ccc1 + [H]	471.3
C-C	[CH2]SCS + [c]1ccccc1	409.4
C-H	S[CH]SCc1ccccc1 + [H]	382.3
S-H	[S]CSCc1ccccc1 + [H]	362.9
C-H	SCS[CH]c1ccccc1 + [H]	358.7
C-S	[CH2]S + [S]Cc1ccccc1	292.9
C-S	[SH] + [CH2]SCc1ccccc1	287.6
C-S	[S]CS + [CH2]c1ccccc1	267.8

**c1ccc(CCSCCc2ccccc2)cc1**

bond	radicals formed	enthalpy of homolysis (kJ/mol)
C-H	[c]1ccccc1CCSCCc1ccccc1 + [H]	472.9
C-H	[c]1ccc(CCSCCc2ccccc2)cc1 + [H]	472.0
C-H	[c]1cccc(CCSCCc2ccccc2)c1 + [H]	470.6
C-C	[c]1ccccc1 + [CH2]CSCCc1ccccc1	431.6
C-H	[CH](Cc1ccccc1)SCCc1ccccc1 + [H]	395.0
C-H	[CH](CSCCc1ccccc1)c1ccccc1 + [H]	374.7
C-S	[CH2]Cc1ccccc1 + [S]CCc1ccccc1	318.5
C-C	[CH2]c1ccccc1 + [CH2]SCCc1ccccc1	300.4